# Proton affinities, computed (gas phase, 298.15 K, machine-learned potential, ±0.5 kcal/mol)

## O=[N+]([O-])CN=CCF

ion formed: atom, proton affinity (kcal/mol)
O=[N+]([O-])C[NH+]=CCF: N, 204.5

## C=CCC(=O)CC(C)=O

C=CCC(=[OH+])CC(C)=O: O, 208.8
C=CCC(=O)CC(C)=[OH+]: O, 208.7

## N#CC(N)(CC1CC1)c1ccncc1

N#CC(N)(CC1CC1)c1cc[nH+]cc1: N, 223.9
N#CC([NH3+])(CC1CC1)c1ccncc1: N, 207.4
[NH+]#CC(N)(CC1CC1)c1ccncc1: N, 191.6

## CC(=O)Nc1ccccc1CO

CC(=[OH+])Nc1ccccc1CO: O, 219.4

## NCCC(=O)c1cccc(Br)c1

[NH3+]CCC(=O)c1cccc(Br)c1: N, 225.9

## CCc1cc(C(C)=O)[nH]n1

CCc1cc(C(C)=O)[nH][nH+]1: N, 215.9
CCc1cc(C(C)=[OH+])[nH]n1: O, 200.4

## N#CC=CCO

[NH+]#CC=CCO: N, 196.9
N#CC=CC[OH2+]: O, 181.6